Geometry of C=C[C@@H]1CS[C@@H]2CCCC[C@@H]2C1, C11H18S (computed, isolated molecules, Å, at the energy minimum)

Rotational constants (GHz): 1.686, 0.515, 0.447

30
C11H18S
C -2.6919 -3.2895 1.1132
C -1.6609 -2.8920 0.3690
C -1.2730 -1.4622 0.1465
C -1.4711 -1.1219 -1.3392
S -0.5807 0.3746 -1.8836
C -0.3710 1.1432 -0.2504
C 0.1213 2.5818 -0.3909
C 1.5851 2.6782 -0.8008
C 2.4548 1.9182 0.1924
C 2.0221 0.4598 0.2540
C 0.5501 0.2854 0.6264
C 0.1735 -1.2074 0.5721
H -3.3267 -2.5721 1.6172
H -2.9270 -4.3362 1.2392
H -1.0418 -3.6343 -0.1274
H -1.9401 -0.8401 0.7483
H -2.5326 -1.0153 -1.5574
H -1.0829 -1.9391 -1.9489
H -1.3652 1.1783 0.1973
H -0.5211 3.1169 -1.0914
H 0.0027 3.0625 0.5854
H 1.7203 2.2553 -1.7996
H 1.8822 3.7262 -0.8535
H 2.3599 2.3774 1.1814
H 3.5066 1.9839 -0.0895
H 2.6343 -0.0998 0.9651
H 2.1784 0.0049 -0.7284
H 0.4108 0.6454 1.6537
H 0.3565 -1.6676 1.5441
H 0.8276 -1.7142 -0.1443